**Isomers of C14H23N6OPS, calculated (gas phase, 298.15 K, ±1.4 kJ/mol)**

{"isomer": "Cc1cncn1C[C@@H](NCNc1c[nH]c(CC=O)n1)[P@](C)CS", "delta_h_relative_to_the_lowest_isomer_listed_kj_per_mol": 5.4}
{"isomer": "Cc1cncn1C[C@@H](NCNc1c[nH]c(CC=O)n1)[P@@](C)CS", "delta_h_relative_to_the_lowest_isomer_listed_kj_per_mol": 0.0}